## Isomers, calculated (gas phase, 298.15 K)

### C9H17NOSi (±0.9 kJ/mol)

| isomer | ΔH relative to the lowest isomer listed (kJ/mol) |
| --- | --- |
| C[Si](C)(C)[C@@H]1C[C@@H]1/C=C\C(N)=O | 13.8 |
| C[Si](C)(C)[C@@H]1C[C@@H]1/C=C/C(N)=O | 4.6 |
| C[Si](C)(C)[C@@H]1C[C@H]1/C=C\C(N)=O | 3.5 |
| C[Si](C)(C)[C@@H]1C[C@H]1/C=C/C(N)=O | 0.0 |

### C10H11NO2S (±3 kJ/mol)

| isomer | ΔH relative to the lowest isomer listed (kJ/mol) |
| --- | --- |
| CS(=O)(=O)C#CCc1ccc(N)cc1 | 238.1 |
| C[S@@](=O)[C@@](O)(C#N)Cc1ccccc1 | 125.7 |
| C[S@@](=O)C[C@@H](O)c1ccc(C#N)cc1 | 109.4 |
| N[C@@](O)(Cc1cccs1)c1ccco1 | 89.3 |
| COC(=O)C(=S)Cc1ccc(N)cc1 | 61.8 |
| COC(=O)CC(=S)c1ccc(N)cc1 | 30.5 |
| CC(=O)OCC(=S)c1ccc(N)cc1 | 22.6 |
| Nc1ccc(CC(=S)CC(=O)O)cc1 | 0.0 |

### C20H34OS2 (±4 kJ/mol)

| isomer | ΔH relative to the lowest isomer listed (kJ/mol) |
| --- | --- |
| O=C(C[C@@H]1CC[C@@H]2CCCCCC[C@@H]2CCS1)[C@@H]1CCCCS1 | 38.0 |
| O[C@@]1(SC2CCCCCCC2)CSC[C@@H]2CC[C@@H]3CCC[C@H]3[C@@H]21 | 0.0 |

### C8H13F3N2 (±1 kJ/mol)

| isomer | ΔH relative to the lowest isomer listed (kJ/mol) |
| --- | --- |
| FC(F)(F)[C@@H]1CCC[C@H]2NCN[C@H]12 | 15.1 |
| FC(F)(F)[C@@H]1CCC[C@@H]2NCN[C@H]21 | 2.7 |
| FC(F)(F)[C@@H]1CCC[C@H]2NCN[C@@H]12 | 0.7 |
| FC(F)(F)[C@@H]1CCC[C@@H]2NCN[C@@H]21 | 0.0 |

### C5H8N6O (±0.9 kJ/mol)

| isomer | ΔH relative to the lowest isomer listed (kJ/mol) |
| --- | --- |
| NC/C=C\n1nnc(/C=N\O)n1 | 9.9 |
| NC/C=C\n1nnc(/C=N/O)n1 | 8.0 |
| NC/C=C/n1nnc(/C=N\O)n1 | 1.8 |
| NC/C=C/n1nnc(/C=N/O)n1 | 0.0 |

### C15H20N4O2S (±1.3 kJ/mol)

| isomer | ΔH relative to the lowest isomer listed (kJ/mol) |
| --- | --- |
| C#C[C@@H](C(=O)c1nnc[nH]1)[C@@]1(S)CCCCCC[C@H]1C(N)=O | 11.8 |
| C#C[C@@H](C(=O)c1nnc[nH]1)[C@]1(S)CCCCCC[C@@H]1C(N)=O | 1.9 |
| C#C[C@@H](C(=O)c1nnc[nH]1)[C@]1(S)CCCCCC[C@H]1C(N)=O | 0.6 |
| C#C[C@@H](C(=O)c1nnc[nH]1)[C@@]1(S)CCCCCC[C@@H]1C(N)=O | 0.0 |

### C9H10ClNO2 (±2 kJ/mol)

| isomer | ΔH relative to the lowest isomer listed (kJ/mol) |
| --- | --- |
| COC(=O)c1ccc(Cl)cc1CN | 29.3 |
| CN(C)c1cc(Cl)cc(C(=O)O)c1 | 16.5 |
| CC(=O)Nc1ccc(Cl)cc1CO | 0.0 |

### C15H11N (±1.1 kJ/mol)

| isomer | ΔH relative to the lowest isomer listed (kJ/mol) |
| --- | --- |
| C#C[C@H]1C=C[C@H](c2ccc(C#N)cc2)C=C1 | 1.9 |
| C#C[C@H]1C=C[C@@H](c2ccc(C#N)cc2)C=C1 | 0.0 |